**Geometry (computed, isolated molecules, Å, at the energy minimum)**

**O=C(N[C@H]1CO1)N[C@]12CCC[C@@H]1CCNCC2, C12H21N3O2**

38
O=C(N[C@H]1CO1)N[C@]12CCC[C@@H]1CCNCC2
H -1.949 2.020 4.529
H 1.983 -0.463 -3.366
H 1.589 1.216 -3.716
H -2.892 2.711 3.115
O -0.378 2.508 -0.876
H -1.735 -0.043 -0.464
C 1.111 -2.196 0.808
O -1.997 0.811 2.771
C 1.913 -1.068 0.142
C -1.286 -2.004 0.323
H 0.437 -1.738 -1.753
N -0.205 -1.765 1.288
C -2.093 2.064 3.458
H 2.612 -1.516 -0.567
H -1.585 3.149 1.093
C -0.030 0.047 -2.797
C -1.334 -0.993 -0.821
C -0.268 1.930 0.193
H 2.506 -0.533 0.886
H -2.045 -1.369 -1.561
C 1.439 0.411 -2.999
H 0.131 0.227 1.198
H 1.759 1.848 -1.420
H -0.430 -2.252 2.143
C 1.064 -0.036 -0.609
C 0.007 -0.760 -1.501
H 1.681 -2.578 1.655
H -1.188 -3.012 -0.106
H 2.986 0.584 -1.446
C 1.925 0.790 -1.593
H -2.227 -1.966 0.870
H 0.997 -3.029 0.103
H -0.447 -0.527 -3.625
H -0.018 1.519 2.979
C -0.975 1.808 2.564
N 0.467 0.809 0.437
N -0.900 2.450 1.321
H -0.623 0.949 -2.657

Rotational constants (GHz): 0.693, 0.407, 0.324

**O=C(N[C@H]1CO1)N[C@@]12CCC[C@@H]1CCNCC2, C12H21N3O2**

38
O=C(N[C@H]1CO1)N[C@@]12CCC[C@@H]1CCNCC2
H -2.463 0.561 -3.232
C -1.549 1.415 3.615
C 1.324 -1.768 0.633
C -0.278 0.401 -3.086
C 1.786 -0.784 -2.215
N -0.341 0.584 0.336
H -2.091 0.511 3.848
H 3.004 -0.667 0.898
H 1.059 -1.556 1.670
H 1.405 -1.770 -2.485
N 2.257 -0.720 0.220
O -2.324 2.616 3.682
C 0.616 0.128 -1.867
H -0.304 -0.487 -3.725
H 1.784 -2.765 0.614
C -1.733 -0.438 -1.423
C -1.265 2.410 4.635
H 0.152 -2.472 -1.057
H -0.408 3.061 4.508
C -1.662 0.637 -2.498
C 0.047 -1.790 -0.214
C 2.837 -0.897 -1.107
H -2.532 -0.313 -0.699
H 3.575 -0.102 -1.231
H -1.862 -1.414 -1.899
H 1.019 1.081 -1.514
H 2.271 -0.399 -3.115
O -2.008 -0.377 1.601
H -1.586 2.252 5.656
H -0.186 2.082 2.234
H 0.098 1.227 -3.690
N -0.688 1.254 2.509
H 0.605 0.892 0.522
C -0.350 -0.412 -0.748
H -1.716 1.627 -2.039
H -0.771 -2.171 0.396
H 3.369 -1.853 -1.205
C -1.092 0.414 1.470

Rotational constants (GHz): 0.808, 0.287, 0.246